Geometry, computed (gas phase, Å, at the energy minimum)

34
C11H14FN5O2S
N 1.597 -1.585 0.037
C 2.862 0.181 -0.289
F 3.914 0.953 -0.481
H 0.494 1.049 1.931
H -3.104 0.421 -0.314
C 2.855 -1.218 -0.135
H -3.079 3.145 2.987
C -2.570 0.907 0.491
H 2.862 -3.521 -0.992
C -1.215 0.629 0.696
C -0.527 -0.408 -0.174
H -1.382 2.171 -1.693
H -4.280 2.019 1.133
H -0.671 1.791 -3.290
H -0.858 -2.095 1.093
C -3.234 1.813 1.309
N 3.925 -2.089 -0.097
C -2.561 2.442 2.351
H 3.339 -3.861 0.524
O 0.276 -0.770 -2.667
C -1.099 -1.800 0.075
C -0.587 1.648 -2.215
S -0.790 -0.091 -1.988
H -0.679 -2.527 -0.615
C -0.549 1.255 1.748
H -2.177 -1.759 -0.048
N 0.908 -0.429 0.029
N 3.646 -3.455 -0.349
H -0.689 2.630 3.381
H 4.704 -1.779 -0.655
O -2.153 -0.424 -2.291
N 1.649 0.660 -0.210
H 0.393 1.941 -1.853
C -1.221 2.155 2.570

Structure: C[C@@](c1ccccc1)(n1nc(F)c(NN)n1)S(C)(=O)=O